## Conformers, computed (gas phase, atoms numbered as in the SMILES, hydrogens last, ±0.4 kJ/mol)

### O=C(O)c1cccnc1Cc1ccccc1

conformer,shape,ΔE (kJ/mol)
1,O1-C2-O3-H17 0°; O1-C2-C4-C5 -160°; N8-C9-C10-C11 -101°; C9-C10-C11-C12 -122°,0.00
2,O1-C2-O3-H17 3°; O1-C2-C4-C5 23°; N8-C9-C10-C11 -110°; C9-C10-C11-C12 46°,5.22
3,O1-C2-O3-H17 -2°; O1-C2-C4-C5 -22°; N8-C9-C10-C11 107°; C9-C10-C11-C12 133°,5.25
4,O1-C2-O3-H17 0°; O1-C2-C4-C5 -175°; N8-C9-C10-C11 -3°; C9-C10-C11-C12 -89°,9.65
5,O1-C2-O3-H17 -1°; O1-C2-C4-C5 -25°; N8-C9-C10-C11 24°; C9-C10-C11-C12 -97°,14.13

### O=C(O)c1cccnc1Oc1ccccc1

conformer,shape,ΔE (kJ/mol)
1,O1-C2-O3-H17 180°; O1-C2-C4-C5 0°; N8-C9-O10-C11 -6°; C9-O10-C11-C12 -75°,0.00
2,O1-C2-O3-H17 -1°; O1-C2-C4-C5 -9°; N8-C9-O10-C11 3°; C9-O10-C11-C12 -101°,7.56
3,O1-C2-O3-H17 0°; O1-C2-C4-C5 4°; N8-C9-O10-C11 7°; C9-O10-C11-C12 -115°,7.72
4,O1-C2-O3-H17 -1°; O1-C2-C4-C5 166°; N8-C9-O10-C11 0°; C9-O10-C11-C12 -96°,9.79
5,O1-C2-O3-H17 0°; O1-C2-C4-C5 -179°; N8-C9-O10-C11 -3°; C9-O10-C11-C12 -74°,9.92

### O=C(O)c1cccnc1[SiH3]

conformer,shape,ΔE (kJ/mol)
1,O1-C2-O3-H11 0°; O1-C2-C4-C5 180°,0.00
2,O1-C2-O3-H11 0°; O1-C2-C4-C5 -1°,6.57
3,O1-C2-O3-H11 -173°; O1-C2-C4-C5 -161°,27.73

### O=C(O)c1ncccc1C(F)F

conformer,shape,ΔE (kJ/mol)
1,O1-C2-O3-H13 -179°; O1-C2-C4-N5 178°; C8-C9-C10-F11 -19°; hydrogen bond O3-H···N5 1.93 Å,0.00
2,O1-C2-O3-H13 0°; O1-C2-C4-N5 156°; C8-C9-C10-F11 -5°,16.74
3,O1-C2-O3-H13 -180°; O1-C2-C4-N5 -180°; C8-C9-C10-F11 -119°; hydrogen bond O3-H···N5 1.92 Å,24.16
4,O1-C2-O3-H13 2°; O1-C2-C4-N5 40°; C8-C9-C10-F11 -122°,25.02

### O=Cc1cccnc1 (3-formylpyridine)

conformer,shape,ΔE (kJ/mol)
1,O1-C2-C3-C4 0°,0.00
2,O1-C2-C3-C4 -180°,3.04

### O=Cc1cccnc1-c1ccc(F)cc1

conformer,shape,ΔE (kJ/mol)
1,O1-C2-C3-C4 -18°; N7-C8-C9-C10 136°,0.00
2,O1-C2-C3-C4 -166°; N7-C8-C9-C10 -135°,13.18